**Computed electron affinities of radicals (gas phase, 298.15 K, from a machine-learned potential, ±0.019 eV)**

radical: anion; electron affinity (eV)
- [N-]=[N+]=NCB([O])O: [N-]=[N+]=NCB([O-])O; 3.480